Enthalpies of homolysis, computed (isolated molecules, 298.15 K, machine-learned potential, ±1.8 kJ/mol):

C#CC(O)C=C

bond: radicals formed; enthalpy of homolysis (kJ/mol)
C-C: [C]#C + C=C[CH]O; 431
C-O: C#C[CH]C=C + [OH]; 299
C-C: C#C[CH]O + [CH]=C; 354
C-H: [C]#CC(O)C=C + [H]; 557
C-H: C#C[C](O)C=C + [H]; 303
O-H: C#CC([O])C=C + [H]; 450
C-H: C#CC(O)[C]=C + [H]; 461
C-H: [CH]=CC(O)C#C + [H]; 468

N#CC=CCBr

C-C: [C]#N + [CH]=CCBr; 553
C-C: [CH]=CC#N + [CH2]Br; 431
C-Br: [CH2]C=CC#N + [Br]; 220
C-H: N#C[C]=CCBr + [H]; 451
C-H: N#CC=[C]CBr + [H]; 457
C-H: N#CC=C[CH]Br + [H]; 347

CCCCC(C)C

C-C: [CH3] + [CH2]CCC(C)C; 374
C-C: [CH2]C + [CH2]CC(C)C; 369
C-C: [CH2]CC + [CH2]C(C)C; 371
C-C: [CH2]CCC + C[CH]C; 364
C-C: C[CH]CCCC + [CH3]; 368
C-H: [CH2]CCCC(C)C + [H]; 424
C-H: C[CH]CCC(C)C + [H]; 413
C-H: CC[CH]CC(C)C + [H]; 412
C-H: CCC[CH]C(C)C + [H]; 414
C-H: CCCC[C](C)C + [H]; 405
C-H: [CH2]C(C)CCCC + [H]; 425